**Isomers of C11H12FN5O5, computed (isolated molecules, 298.15 K, from a machine-learned potential, ±1.3 kJ/mol)**

isomer: relative enthalpy (kJ/mol)
O=C(O)[C@@]1(C(=O)Oc2cnncn2)[C@@H](CF)CCN1/C=N\O: 20.0
O=C(O)[C@@]1(C(=O)Oc2cnncn2)[C@@H](CF)CCN1/C=N/O: 14.2
O=C(O)[C@@]1(C(=O)Oc2cnncn2)[C@H](CF)CCN1/C=N\O: 11.3
O=C(O)[C@@]1(C(=O)Oc2cnncn2)[C@H](CF)CCN1/C=N/O: 0.0